**Computed isomers (gas phase, 298.15 K, from a machine-learned potential, ±0.02 eV)**

**C12H15NO3**

isomer: enthalpy above the lowest of these (eV)
O=C(O)CCNC(=O)CCc1ccccc1: 0.000
CC(=O)OCC(=O)NCCc1ccccc1: 0.545
COc1ccc(CC(=O)NCC(C)=O)cc1: 1.250

**C9H7Cl**

CC#Cc1ccc(Cl)cc1: 0.000
C=C=Cc1ccc(Cl)cc1: 0.079
C#Cc1ccc(C)cc1Cl: 0.122
C#Cc1ccc(CCl)cc1: 0.190
C#Cc1cccc(CCl)c1: 0.194
ClC=C=Cc1ccccc1: 0.218
ClCC#Cc1ccccc1: 0.237
C#CCc1ccc(Cl)cc1: 0.311
C#C[C@H](Cl)c1ccccc1: 0.443
ClC#CCc1ccccc1: 0.643
Clc1ccc(C2=CC2)cc1: 0.897
Clc1ccc(C2C=C2)cc1: 1.156

**C9H17NO2**

CC(C)(C)[C@H]1C[C@@H](CN)C(=O)O1: 0.000
CC(C)(C)[C@H]1C[C@@H](CN)OC1=O: 0.057
CC(C)[C@H]1C[C@@H](N(C)C)OC1=O: 0.475
CO[C@H]1CC(=O)N(C(C)(C)C)C1: 0.590
CC(C)[C@H]1C[C@@H](N(C)C)C(=O)O1: 0.682
CON1C[C@H](C(C)(C)C)CC1=O: 1.973